Conformers, calculated (gas phase, atoms numbered as in the SMILES, hydrogens last, machine-learned potential, ±0.1 kcal/mol):

OB(O)[C@@H]1CS1

conformer  shape                                                  energy above the lowest (kcal/mol)
1          H7-O1-B2-O3 -173°; O1-B2-O3-H8 1°; O1-B2-C4-C5 54°     0.00
2          H7-O1-B2-O3 177°; O1-B2-O3-H8 -5°; O1-B2-C4-C5 175°    2.41
3          H7-O1-B2-O3 -173°; O1-B2-O3-H8 -178°; O1-B2-C4-C5 56°  2.46

O[C@@H]1CS1

conformer  shape             energy above the lowest (kcal/mol)
1          H5-O1-C2-C3 49°   0.00
2          H5-O1-C2-C3 -85°  2.96

c1ccc(C[C@@H]2CS2)cc1

conformer  shape                               energy above the lowest (kcal/mol)
1          C3-C4-C5-C6 95°; C4-C5-C6-C7 157°   0.00
2          C3-C4-C5-C6 92°; C4-C5-C6-C7 -86°   0.10
3          C3-C4-C5-C6 103°; C4-C5-C6-C7 -85°  0.16
4          C3-C4-C5-C6 86°; C4-C5-C6-C7 27°    0.65

c1ccc(O[C@@H]2CS2)cc1

conformer  shape                               energy above the lowest (kcal/mol)
1          C3-C4-O5-C6 -6°; C4-O5-C6-C7 160°   0.00
2          C3-C4-O5-C6 6°; C4-O5-C6-C7 -85°    2.73
3          C3-C4-O5-C6 109°; C4-O5-C6-C7 -88°  5.11

C#CC[C@@H]1CSCS1

conformer  shape              energy above the lowest (kcal/mol)
1          C2-C3-C4-C5 -64°   0.00
2          C2-C3-C4-C5 -63°   0.49
3          C2-C3-C4-C5 -177°  1.23
4          C2-C3-C4-C5 56°    1.51
5          C2-C3-C4-C5 -178°  1.82

C=C[C@@H]1CSCS1

conformer  shape              energy above the lowest (kcal/mol)
1          C1-C2-C3-C4 -123°  0.00
2          C1-C2-C3-C4 9°     0.17
3          C1-C2-C3-C4 -125°  0.90
4          C1-C2-C3-C4 133°   1.03
5          C1-C2-C3-C4 -2°    1.63